## Vibrations (computed, isolated molecules, harmonic)

### CC(C)[C@H]1C=CCC[C@@H]1[S@@](C)=O, C10H18OS

Harmonic vibrations (cm^-1): 27, 38, 73, 129, 146, 177, 200, 227, 236, 275, 283, 326, 350, 360, 389, 395, 423, 496, 523, 584, 691, 710, 727, 799, 828, 873, 896, 927, 936, 946, 952, 971, 978, 1002, 1021, 1048, 1074, 1096, 1107, 1146, 1156, 1171, 1192, 1199, 1261, 1268, 1310, 1324, 1330, 1350, 1362, 1377, 1379, 1391, 1407, 1423, 1433, 1455, 1472, 1484, 1493, 1504, 1504, 1510, 1524, 1699, 3012, 3015, 3028, 3031, 3033, 3041, 3044, 3067, 3077, 3091, 3102, 3108, 3117, 3124, 3148, 3156, 3158, 3181
Zero-point energy: 693.2 kJ/mol
Entropy at 298.15 K (vibrations below 60 cm^-1 counted as 60): 477.8 J/(mol K)
Rotational constants (GHz): 1.096, 0.652, 0.532

### CC(C)[C@H]1CC=CCC1, C9H16

Harmonic vibrations (cm^-1): 53, 108, 182, 189, 229, 257, 343, 351, 398, 409, 456, 477, 518, 664, 733, 808, 870, 900, 924, 930, 948, 968, 976, 987, 994, 1067, 1091, 1103, 1148, 1156, 1174, 1200, 1218, 1251, 1281, 1304, 1329, 1354, 1369, 1379, 1380, 1404, 1407, 1421, 1430, 1479, 1485, 1493, 1499, 1505, 1512, 1524, 1708, 2980, 2996, 3003, 3014, 3022, 3028, 3031, 3061, 3068, 3096, 3098, 3103, 3124, 3127, 3149, 3171
Zero-point energy: 606.6 kJ/mol
Entropy at 298.15 K (vibrations below 60 cm^-1 counted as 60): 395.0 J/(mol K)
Rotational constants (GHz): 2.996, 1.103, 0.856